Proton affinities, calculated (gas phase, 298.15 K, ±0.02 eV)

Nc1ccc(C=CCCl)cc1

{"ion_formed": "[NH3+]c1ccc(C=CCCl)cc1", "atom": "N", "proton_affinity_ev": 9.094}

CC(=O)NC1CCC(Br)NCO1

{"ion_formed": "CC(=O)NC1CCC(Br)[NH2+]CO1", "atom": "N", "proton_affinity_ev": 9.661}
{"ion_formed": "CC(=[OH+])NC1CCC(Br)NCO1", "atom": "O", "proton_affinity_ev": 9.517}

N=Cc1ccc(Cl)cc1

{"ion_formed": "[NH2+]=Cc1ccc(Cl)cc1", "atom": "N", "proton_affinity_ev": 9.605}